Enthalpies of homolysis, computed (gas phase, 298.15 K, some bonds left out, from a machine-learned potential, ±1.8 kJ/mol):

**CCC=CO**

bond	radicals formed	enthalpy of homolysis (kJ/mol)
C-C	[CH3] + [CH2]C=CO	305.5
C-C	[CH2]C + [CH]=CO	422.0
C-O	[CH]=CCC + [OH]	456.4
C-H	[CH2]CC=CO + [H]	421.4
C-H	C[CH]C=CO + [H]	354.0
C-H	CC[C]=CO + [H]	459.9
C-H	CCC=[C]O + [H]	457.2
O-H	CCC=C[O] + [H]	341.9

**CC(C)C1NC1C#N**

bond	radicals formed	enthalpy of homolysis (kJ/mol)
C-C	[CH3] + C[CH]C1NC1C#N	364.6
C-C	C[CH]C + N#CC1[CH]N1	404.0
C-C	CC(C)C1[CH]N1 + [C]#N	523.2
C-H	[CH2]C(C)C1NC1C#N + [H]	427.0
C-H	C[C](C)C1NC1C#N + [H]	399.5
C-H	CC(C)[C]1NC1C#N + [H]	434.1
N-H	CC(C)C1[N]C1C#N + [H]	403.2
C-H	CC(C)C1N[C]1C#N + [H]	419.7

**CC(CC#N)C(=O)OO**

bond	radicals formed	enthalpy of homolysis (kJ/mol)
C-C	[CH3] + N#CC[CH]C(=O)OO	359.4
C-C	C[CH]C(=O)OO + [CH2]C#N	311.7
C-C	[CH2]C(C)C(=O)OO + [C]#N	503.3
C-O	CC([C]=O)CC#N + [O]O	343.2
O-O	CC(CC#N)C([O])=O + [OH]	193.9
C-H	[CH2]C(CC#N)C(=O)OO + [H]	431.8
C-H	C[C](CC#N)C(=O)OO + [H]	385.5
C-H	CC([CH]C#N)C(=O)OO + [H]	394.1
O-H	CC(CC#N)C(=O)O[O] + [H]	408.5

**CBS(C)=O**

bond	radicals formed	enthalpy of homolysis (kJ/mol)
C-B	[CH3] + [BH]S(C)=O	440.6
B-S	[BH]C + C[S]=O	281.0
C-S	CB[S]=O + [CH3]	201.2
C-H	[CH2]BS(C)=O + [H]	386.6
B-H	C[B]S(C)=O + [H]	431.6
C-H	[CH2]S(=O)BC + [H]	396.0

**O=CCc1ccncc1**

bond	radicals formed	enthalpy of homolysis (kJ/mol)
C-C	[CH]=O + [CH2]c1ccncc1	297.4
C-C	[CH2]C=O + [c]1ccncc1	395.4
C-H	O=[C]Cc1ccncc1 + [H]	373.7
C-H	O=C[CH]c1ccncc1 + [H]	351.8
C-H	O=CCc1[c]cncc1 + [H]	473.9
C-H	O=CCc1c[c]ncc1 + [H]	449.2

**[C-]#[N+]CN**

bond	radicals formed	enthalpy of homolysis (kJ/mol)
C-N	[C-]#[N+][CH2] + [NH2]	345.8
C-H	[C-]#[N+][CH]N + [H]	371.4
N-H	[C-]#[N+]C[NH] + [H]	433.1

**NC(=O)NC=O**

bond	radicals formed	enthalpy of homolysis (kJ/mol)
C-N	[NH2] + O=[C]NC=O	430.4
C-N	N[C]=O + [NH]C=O	439.4
C-N	[NH]C(N)=O + [CH]=O	429.7
N-H	[NH]C(=O)NC=O + [H]	478.2
N-H	NC(=O)[N]C=O + [H]	491.1
C-H	NC(=O)N[C]=O + [H]	399.4

**NCNC1CCCSC1**

bond	radicals formed	enthalpy of homolysis (kJ/mol)
C-N	[NH2] + [CH2]NC1CCCSC1	334.3
C-N	[CH2]N + [NH]C1CCCSC1	326.9
C-N	[NH]CN + [CH]1CCCSC1	340.5
N-H	[NH]CNC1CCCSC1 + [H]	417.7
C-H	N[CH]NC1CCCSC1 + [H]	378.1
N-H	NC[N]C1CCCSC1 + [H]	402.6
C-H	NCN[C]1CCCSC1 + [H]	389.9
C-H	NCNC1[CH]CCSC1 + [H]	418.0
C-H	NCNC1C[CH]CSC1 + [H]	409.1
C-H	NCNC1CC[CH]SC1 + [H]	391.3
C-H	NCNC1[CH]SCCC1 + [H]	392.7